Computed bond lengths and angles (isolated molecules, atoms numbered as in the SMILES, hydrogens last)

C#C[C@@H]1O[C@@H](Cc2ccccc2)C[C@@H]2CC[C@@H](NO)N[C@H](F)[C@@H]21:

| bond | length (Å) |
| --- | --- |
| C1#C2 | 1.205 |
| C2-C3 | 1.473 |
| C3-O4 | 1.415 |
| O4-C5 | 1.432 |
| C5-C6 | 1.528 |
| C6-C7 | 1.503 |
| C7:C8 | 1.395 |
| C8:C9 | 1.392 |
| C9:C10 | 1.390 |
| C10:C11 | 1.392 |
| C11:C12 | 1.390 |
| C5-C13 | 1.534 |
| C13-C14 | 1.525 |
| C14-C15 | 1.524 |
| C15-C16 | 1.528 |
| C16-C17 | 1.520 |
| C17-N18 | 1.465 |
| N18-O19 | 1.435 |
| C17-N20 | 1.455 |
| N20-C21 | 1.419 |
| C21-F22 | 1.413 |
| C21-C23 | 1.524 |
| C23-C3 | 1.555 |
| C12:C7 | 1.397 |
| C23-C14 | 1.543 |

| angle | value (degrees) |
| --- | --- |
| C1-C2-C3 | 178.2 |
| C2-C3-O4 | 111.3 |
| C2-C3-C23 | 114.9 |
| O4-C3-C23 | 110.0 |
| C3-O4-C5 | 113.0 |
| O4-C5-C6 | 106.1 |
| O4-C5-C13 | 110.8 |
| C6-C5-C13 | 114.2 |
| C5-C6-C7 | 114.0 |
| C6-C7-C8 | 120.8 |
| C6-C7-C12 | 120.6 |
| C8-C7-C12 | 118.5 |
| C7-C8-C9 | 121.0 |
| C8-C9-C10 | 120.0 |

C#C[C@@H]1O[C@@](NC(=O)c2csnn2)(S(C)(=O)=O)C[C@@H]2CCN[C@H]21:

| bond | length (Å) |
| --- | --- |
| C1#C2 | 1.204 |
| C2-C3 | 1.458 |
| C3-O4 | 1.444 |
| O4-C5 | 1.403 |
| C5-N6 | 1.430 |
| N6-C7 | 1.358 |
| C7=O8 | 1.214 |
| C7-C9 | 1.489 |
| C9:C10 | 1.369 |
| C10:S11 | 1.679 |
| S11:N12 | 1.684 |
| N12:N13 | 1.285 |
| C5-S14 | 1.880 |
| S14-C15 | 1.764 |
| S14=O16 | 1.440 |
| S14=O17 | 1.434 |
| C5-C18 | 1.544 |
| C18-C19 | 1.511 |
| C19-C20 | 1.522 |
| C20-C21 | 1.542 |
| C21-N22 | 1.486 |
| N22-C23 | 1.449 |
| C23-C3 | 1.516 |
| N13:C9 | 1.364 |
| C23-C19 | 1.514 |

| angle | value (degrees) |
| --- | --- |
| C1-C2-C3 | 177.5 |
| C2-C3-O4 | 106.5 |
| C2-C3-C23 | 113.4 |
| O4-C3-C23 | 107.8 |
| C3-O4-C5 | 117.6 |
| O4-C5-N6 | 108.0 |
| O4-C5-S14 | 109.2 |
| O4-C5-C18 | 115.5 |
| N6-C5-S14 | 109.7 |
| N6-C5-C18 | 106.7 |
| S14-C5-C18 | 107.6 |
| C5-N6-C7 | 127.3 |
| N6-C7-O8 | 126.2 |
| N6-C7-C9 | 112.7 |

C#C[C@@H]1O[C@@](NC(=O)c2csnn2)(S(C)(=O)=O)C[C@H]2CCN[C@@H]21:

| bond | length (Å) |
| --- | --- |
| C1#C2 | 1.205 |
| C2-C3 | 1.466 |
| C3-O4 | 1.443 |
| O4-C5 | 1.404 |
| C5-N6 | 1.435 |
| N6-C7 | 1.356 |
| C7=O8 | 1.215 |
| C7-C9 | 1.490 |
| C9:C10 | 1.369 |
| C10:S11 | 1.680 |
| S11:N12 | 1.685 |
| N12:N13 | 1.285 |
| C5-S14 | 1.863 |
| S14-C15 | 1.761 |
| S14=O16 | 1.436 |
| S14=O17 | 1.434 |
| C5-C18 | 1.537 |
| C18-C19 | 1.515 |
| C19-C20 | 1.521 |
| C20-C21 | 1.536 |
| C21-N22 | 1.485 |
| N22-C23 | 1.453 |
| C23-C3 | 1.525 |
| N13:C9 | 1.364 |
| C23-C19 | 1.517 |

| angle | value (degrees) |
| --- | --- |
| C1-C2-C3 | 177.8 |
| C2-C3-O4 | 113.2 |
| C2-C3-C23 | 113.4 |
| O4-C3-C23 | 107.4 |
| C3-O4-C5 | 117.6 |
| O4-C5-N6 | 113.3 |
| O4-C5-S14 | 103.4 |
| O4-C5-C18 | 114.1 |
| N6-C5-S14 | 111.8 |
| N6-C5-C18 | 107.5 |
| S14-C5-C18 | 106.4 |
| C5-N6-C7 | 127.0 |
| N6-C7-O8 | 126.2 |
| N6-C7-C9 | 112.8 |

C#C[C@@H]1O[C@](NC(=O)c2csnn2)(S(C)(=O)=O)C[C@@H]2CCN[C@@H]21:

| bond | length (Å) |
| --- | --- |
| C1#C2 | 1.204 |
| C2-C3 | 1.460 |
| C3-O4 | 1.428 |
| O4-C5 | 1.398 |
| C5-N6 | 1.439 |
| N6-C7 | 1.362 |
| C7=O8 | 1.215 |
| C7-C9 | 1.488 |
| C9:C10 | 1.370 |
| C10:S11 | 1.679 |
| S11:N12 | 1.684 |
| N12:N13 | 1.285 |
| C5-S14 | 1.868 |
| S14-C15 | 1.762 |
| S14=O16 | 1.435 |
| S14=O17 | 1.435 |
| C5-C18 | 1.520 |
| C18-C19 | 1.529 |
| C19-C20 | 1.538 |
| C20-C21 | 1.546 |
| C21-N22 | 1.465 |
| N22-C23 | 1.450 |
| C23-C3 | 1.527 |
| N13:C9 | 1.364 |
| C23-C19 | 1.531 |

| angle | value (degrees) |
| --- | --- |
| C1-C2-C3 | 177.6 |
| C2-C3-O4 | 107.2 |
| C2-C3-C23 | 111.5 |
| O4-C3-C23 | 112.9 |
| C3-O4-C5 | 113.2 |
| O4-C5-N6 | 113.2 |
| O4-C5-S14 | 104.2 |
| O4-C5-C18 | 111.3 |
| N6-C5-S14 | 110.8 |
| N6-C5-C18 | 108.9 |
| S14-C5-C18 | 108.2 |
| C5-N6-C7 | 125.3 |
| N6-C7-O8 | 125.5 |
| N6-C7-C9 | 113.1 |

C#C[C@@H]1O[C@](NC(=O)c2csnn2)(S(C)(=O)=O)C[C@@H]2CCN[C@H]21:

| bond | length (Å) |
| --- | --- |
| C1#C2 | 1.204 |
| C2-C3 | 1.458 |
| C3-O4 | 1.441 |
| O4-C5 | 1.401 |
| C5-N6 | 1.438 |
| N6-C7 | 1.361 |
| C7=O8 | 1.215 |
| C7-C9 | 1.489 |
| C9:C10 | 1.370 |
| C10:S11 | 1.679 |
| S11:N12 | 1.684 |
| N12:N13 | 1.285 |
| C5-S14 | 1.866 |
| S14-C15 | 1.761 |
| S14=O16 | 1.436 |
| S14=O17 | 1.435 |
| C5-C18 | 1.536 |
| C18-C19 | 1.515 |
| C19-C20 | 1.523 |
| C20-C21 | 1.544 |
| C21-N22 | 1.486 |
| N22-C23 | 1.449 |
| C23-C3 | 1.517 |
| N13:C9 | 1.364 |
| C23-C19 | 1.516 |

| angle | value (degrees) |
| --- | --- |
| C1-C2-C3 | 177.1 |
| C2-C3-O4 | 107.1 |
| C2-C3-C23 | 112.9 |
| O4-C3-C23 | 107.6 |
| C3-O4-C5 | 114.9 |
| O4-C5-N6 | 112.9 |
| O4-C5-S14 | 103.7 |
| O4-C5-C18 | 113.2 |
| N6-C5-S14 | 111.2 |
| N6-C5-C18 | 108.0 |
| S14-C5-C18 | 107.7 |
| C5-N6-C7 | 126.0 |
| N6-C7-O8 | 125.8 |
| N6-C7-C9 | 112.9 |

C#C[C@@H]1O[C@@]([Si](C)(C)C)(S(N)(=O)=O)N[C@H](C(=O)n2ccnn2)[C@@H]1F:

| bond | length (Å) |
| --- | --- |
| C1#C2 | 1.203 |
| C2-C3 | 1.458 |
| C3-O4 | 1.429 |
| O4-C5 | 1.423 |
| C5-Si6 | 1.942 |
| Si6-C7 | 1.859 |
| Si6-C8 | 1.859 |
| Si6-C9 | 1.862 |
| C5-S10 | 1.824 |
| S10-N11 | 1.638 |
| S10=O12 | 1.430 |
| S10=O13 | 1.437 |
| C5-N14 | 1.433 |
| N14-C15 | 1.451 |
| C15-C16 | 1.512 |
| C16=O17 | 1.201 |
| C16-N18 | 1.412 |
| N18:C19 | 1.362 |
| C19:C20 | 1.361 |
| C20:N21 | 1.373 |
| N21:N22 | 1.288 |
| C15-C23 | 1.528 |
| C23-F24 | 1.384 |
| C23-C3 | 1.521 |
| N22:N18 | 1.361 |

| angle | value (degrees) |
| --- | --- |
| C1-C2-C3 | 178.4 |
| C2-C3-O4 | 107.3 |
| C2-C3-C23 | 111.8 |
| O4-C3-C23 | 110.9 |
| C3-O4-C5 | 116.4 |
| O4-C5-Si6 | 105.3 |
| O4-C5-S10 | 108.8 |
| O4-C5-N14 | 116.0 |
| Si6-C5-S10 | 112.7 |
| Si6-C5-N14 | 108.6 |
| S10-C5-N14 | 105.6 |
| C5-Si6-C7 | 108.4 |
| C5-Si6-C8 | 111.1 |
| C5-Si6-C9 | 103.3 |